## Computed electron affinities of radicals (isolated molecules, 298.15 K, ±0.7 kcal/mol)

radical	anion	electron affinity (kcal/mol)
COC1CC[C]1C(C)=O	COC1CC[C-]1C(C)=O	43.0
[CH2]C(=O)C1CCC1OC	[CH2-]C(=O)C1CCC1OC	47.2
CC(=O)Oc1cccc(C(=O)N[CH]S(C)(=O)=O)c1	CC(=O)Oc1cccc(C(=O)N[CH-]S(C)(=O)=O)c1	49.3
[CH2]S(=O)(=O)CNC(=O)c1cccc(OC(C)=O)c1	[CH2-]S(=O)(=O)CNC(=O)c1cccc(OC(C)=O)c1	60.3
[CH2]C(=O)Oc1cccc(C(=O)NCS(C)(=O)=O)c1	[CH2-]C(=O)Oc1cccc(C(=O)NCS(C)(=O)=O)c1	60.8
CC(=O)Oc1cccc(C(=O)[N]CS(C)(=O)=O)c1	CC(=O)Oc1cccc(C(=O)[N-]CS(C)(=O)=O)c1	88.6